Geometry and vibrations, calculated (gas phase, Å, at the energy minimum)

**O=CC(C=O)OC1OCCCO1, C7H10O5**

Harmonic vibrations (cm^-1): 31, 61, 80, 121, 144, 198, 241, 250, 268, 354, 362, 441, 474, 505, 553, 623, 671, 772, 827, 878, 892, 909, 963, 973, 1023, 1044, 1075, 1090, 1094, 1127, 1146, 1185, 1242, 1247, 1256, 1277, 1322, 1334, 1370, 1382, 1394, 1400, 1414, 1418, 1431, 1478, 1509, 1520, 1768, 1806, 2966, 2991, 2999, 3003, 3022, 3056, 3059, 3113, 3131, 3133
Zero-point energy: 457.1 kJ/mol
Entropy at 298.15 K (vibrations below 60 cm^-1 counted as 60): 442.4 J/(mol K)
Rotational constants (GHz): 1.632, 0.624, 0.513

22
C7H10O5
C -1.54 1.61 -0.69
H -1.41 2.39 -1.44
O 2.60 -2.37 -0.52
H -2.34 -1.72 -0.59
C 1.90 -0.28 0.39
O -0.75 -0.85 0.31
C 3.29 0.21 0.78
H 1.33 -2.32 1.07
C -0.29 0.37 0.83
O 3.52 0.96 1.68
H -3.15 0.50 -1.60
H -1.53 0.03 -2.14
C 1.93 -1.79 0.31
H 4.09 -0.21 0.14
O 0.97 0.18 1.34
H 1.70 0.11 -0.61
H -2.76 -0.49 0.61
H -0.93 0.68 1.66
C -2.07 -0.73 -0.21
O -0.25 1.36 -0.15
H -2.20 2.00 0.10
C -2.12 0.34 -1.28

**O=C[C@@H](CC(=O)N[C@@H]1CNCS1)S(=O)(=O)c1nc(NC(=O)Br)cs1, C11H13BrN4O5S3**

Harmonic vibrations (cm^-1): 10, 12, 22, 27, 43, 53, 60, 64, 67, 82, 97, 105, 125, 154, 160, 189, 189, 217, 236, 276, 285, 287, 296, 307, 333, 369, 375, 408, 445, 465, 472, 491, 509, 529, 547, 584, 601, 614, 647, 656, 662, 686, 690, 736, 737, 782, 790, 829, 846, 851, 876, 893, 911, 947, 969, 975, 993, 999, 1017, 1058, 1094, 1100, 1130, 1151, 1154, 1166, 1182, 1194, 1196, 1211, 1217, 1264, 1283, 1316, 1329, 1332, 1344, 1369, 1390, 1400, 1412, 1436, 1466, 1486, 1491, 1509, 1514, 1541, 1569, 1735, 1772, 1828, 3004, 3047, 3065, 3074, 3084, 3100, 3133, 3140, 3155, 3284, 3515, 3631, 3640
Zero-point energy: 682.5 kJ/mol
Entropy at 298.15 K (vibrations below 60 cm^-1 counted as 60): 717.3 J/(mol K)
Rotational constants (GHz): 0.156, 0.086, 0.061

37
C11H13BrN4O5S3
H 0.00 -1.79 -0.37
C -0.47 -5.10 -1.76
H 2.31 2.83 -1.30
H 1.43 3.48 4.37
H -1.30 0.78 3.89
Br -1.10 -0.10 6.42
C 0.59 -2.73 -2.18
H 0.08 -3.80 -3.97
C 1.74 1.95 -0.96
H -1.89 -3.67 -1.82
S -0.48 3.41 -0.42
O 0.28 4.55 -0.82
H -0.08 -5.86 -2.43
N -1.32 -4.19 -2.48
H -1.53 0.80 -0.99
C -0.07 3.16 1.28
O 2.26 1.02 -0.40
C 0.24 1.99 -1.23
C 0.02 -0.39 -1.85
N 0.05 -1.65 -1.37
H -0.98 -5.57 -0.92
S 1.00 -4.14 -1.12
H -0.24 0.40 0.15
C -0.07 2.31 3.28
C 0.89 3.27 3.47
C -0.44 -3.27 -3.18
C -0.45 0.68 -0.88
O -1.89 3.35 -0.57
N -0.57 1.39 4.20
S 1.12 4.13 2.02
C -0.14 1.29 5.48
N -0.61 2.24 2.03
O 0.31 -0.12 -3.01
H 0.10 2.22 -2.29
O 0.71 1.95 6.00
H 1.49 -2.37 -2.69
H -1.01 -2.45 -3.61

**O=C[C@@H](CC(=O)N[C@H]1CNCS1)S(=O)(=O)c1nc(NC(=O)Br)cs1, C11H13BrN4O5S3**

Harmonic vibrations (cm^-1): 17, 29, 31, 37, 47, 62, 64, 68, 80, 90, 97, 113, 132, 156, 161, 192, 198, 220, 232, 259, 279, 290, 298, 318, 322, 362, 377, 410, 443, 465, 486, 506, 513, 524, 554, 586, 595, 609, 646, 652, 655, 689, 690, 738, 740, 768, 785, 807, 843, 852, 862, 896, 912, 947, 972, 989, 994, 995, 1020, 1057, 1095, 1099, 1128, 1153, 1160, 1176, 1189, 1192, 1196, 1199, 1227, 1268, 1282, 1283, 1329, 1332, 1342, 1368, 1388, 1404, 1418, 1432, 1470, 1486, 1491, 1509, 1516, 1538, 1565, 1729, 1776, 1820, 3005, 3042, 3056, 3064, 3086, 3090, 3106, 3138, 3158, 3284, 3517, 3628, 3630
Zero-point energy: 682.4 kJ/mol
Entropy at 298.15 K (vibrations below 60 cm^-1 counted as 60): 708.7 J/(mol K)
Rotational constants (GHz): 0.230, 0.110, 0.085

37
C11H13BrN4O5S3
H 0.65 4.15 -2.82
N 1.07 2.16 -3.35
C 1.60 1.03 -2.61
C -0.51 -0.71 -0.88
O -3.14 -1.64 2.19
S 1.11 2.88 -0.77
C 0.84 0.06 2.37
S -2.04 -2.44 1.75
C 1.72 -0.97 2.57
Br 2.21 3.89 2.85
H 2.69 1.09 -2.60
N -0.45 -0.29 2.11
C -3.32 -3.24 -0.46
H -1.20 -3.08 -0.32
H -3.54 -4.14 0.12
H -2.45 -1.14 -1.64
H 2.36 3.65 -2.69
S 0.90 -2.45 2.43
H 1.72 0.56 -0.48
H 0.07 2.04 -3.47
H -1.01 1.27 -0.82
O -1.87 -3.79 2.21
O 0.39 -1.53 -0.95
C 1.33 3.33 -2.57
O 3.33 1.37 2.86
H 2.77 -0.91 2.80
C 1.08 1.12 -1.16
N -0.28 0.62 -1.05
C -1.96 -1.10 -0.66
C 2.31 1.96 2.71
O -3.99 -2.90 -1.39
H -2.48 -0.36 -0.06
N 1.10 1.44 2.43
C -2.06 -2.48 -0.04
C -0.54 -1.59 2.12
H 1.30 0.09 -3.06
H 0.31 2.05 2.32